## Binding of pairs of molecules, computed (isolated molecules, best geometry found, against the relaxed molecules far apart, from a machine-learned potential, ±0.4 kJ/mol)

| pair | interaction energy (kJ/mol) | closest contact |
| --- | --- | --- |
| C=CC[SiH2]OC with CN(C)C | -21 | H···H 2.33 Å |
| FN1CC1 with NC=O | -38 | N···H 2.05 Å |
| C=CCN=C=O with O=c1cc[nH]c(=O)[nH]1 | -44 | O···H 1.96 Å |
| C[S@@](=O)[C@@H](O)Cl with CC(=O)O | -50 | O···H 1.69 Å |

14
FN1CC1 and NC=O, interaction energy -38 kJ/mol
F 0.007 2.646 -0.491
N 0.097 1.245 -0.229
C 1.478 0.977 0.210
C 1.077 0.692 -1.180
H 1.547 0.162 0.913
H 2.062 1.863 0.398
H 1.385 1.380 -1.950
H 0.862 -0.326 -1.464
N -1.833 -0.882 0.617
C -1.037 -1.966 0.647
O 0.155 -1.954 0.398
H -1.429 0.016 0.375
H -2.807 -0.964 0.836
H -1.565 -2.890 0.920

23
C=CCN=C=O and O=c1cc[nH]c(=O)[nH]1, interaction energy -44 kJ/mol
C -2.646 -0.818 2.277
C -3.202 -0.567 1.096
C -2.885 -1.265 -0.192
N -1.899 -2.306 -0.046
C -0.711 -2.398 0.015
O 0.441 -2.645 0.098
H -2.935 -0.257 3.152
H -1.898 -1.589 2.399
H -3.954 0.207 1.005
H -2.522 -0.541 -0.920
H -3.791 -1.723 -0.588
O 2.715 3.699 -1.204
C 2.520 2.528 -0.958
C 3.519 1.562 -0.533
C 3.152 0.291 -0.293
N 1.858 -0.136 -0.441
C 0.838 0.694 -0.835
O -0.312 0.316 -0.961
N 1.232 1.988 -1.073
H 4.536 1.893 -0.418
H 3.850 -0.466 0.028
H 1.590 -1.091 -0.246
H 0.504 2.623 -1.362